Conformers of NCSC(=O)CS, calculated (isolated molecules, atoms numbered as in the SMILES, hydrogens last, ±0.4 kJ/mol)

{"conformer": "1", "shape": "H8-N1-C2-S3 -57°; N1-C2-S3-C4 -69°; C2-S3-C4-O5 -2°; S3-C4-C6-S7 -109°; C4-C6-S7-H14 -58°", "energy_above_the_lowest_kj_per_mol": 0.0}
{"conformer": "2", "shape": "H8-N1-C2-S3 -57°; N1-C2-S3-C4 -68°; C2-S3-C4-O5 -1°; S3-C4-C6-S7 138°; C4-C6-S7-H14 46°", "energy_above_the_lowest_kj_per_mol": 1.4}
{"conformer": "3", "shape": "H8-N1-C2-S3 -57°; N1-C2-S3-C4 -68°; C2-S3-C4-O5 -4°; S3-C4-C6-S7 -86°; C4-C6-S7-H14 69°", "energy_above_the_lowest_kj_per_mol": 2.0}
{"conformer": "4", "shape": "H8-N1-C2-S3 -64°; N1-C2-S3-C4 69°; C2-S3-C4-O5 2°; S3-C4-C6-S7 115°; C4-C6-S7-H14 -145°", "energy_above_the_lowest_kj_per_mol": 9.7}
{"conformer": "5", "shape": "H8-N1-C2-S3 60°; N1-C2-S3-C4 -170°; C2-S3-C4-O5 1°; S3-C4-C6-S7 111°; C4-C6-S7-H14 57°", "energy_above_the_lowest_kj_per_mol": 12.2}